# Calculated geometry and vibrations of CC(=O)[C@H]1C=CCC[C@H]1C(C)(C)C, C12H20O (gas phase, Å, at the energy minimum)

33
CC(=O)[C@H]1C=CCC[C@H]1C(C)(C)C C12H20O
C 1.7811 -2.0145 -0.6873
C 1.8324 -0.9761 0.4077
O 2.3196 -1.2487 1.4858
C 1.3156 0.4410 0.1436
C 2.0370 1.0267 -1.0441
C 1.4459 1.3324 -2.2005
C -0.0089 1.0970 -2.4741
C -0.6539 0.2005 -1.4213
C -0.2127 0.6195 -0.0175
C -1.0870 0.0635 1.1350
C -1.2429 -1.4576 1.0987
C -0.4942 0.4727 2.4848
C -2.4813 0.6897 1.0313
H 2.0047 -1.5831 -1.6602
H 2.4841 -2.8072 -0.4481
H 0.7785 -2.4408 -0.7316
H 1.6282 0.9951 1.0294
H 3.0978 1.2133 -0.9216
H 2.0368 1.7847 -2.9880
H -0.5248 2.0618 -2.5069
H -0.1268 0.6609 -3.4683
H -0.3775 -0.8363 -1.6124
H -1.7375 0.2565 -1.5153
H -0.3441 1.7087 0.0294
H -0.3032 -1.9738 1.2872
H -1.9401 -1.7684 1.8782
H -1.6463 -1.7976 0.1440
H -0.3549 1.5548 2.5346
H -1.1753 0.1875 3.2878
H 0.4649 -0.0075 2.6722
H -3.0049 0.3858 0.1255
H -3.0907 0.3800 1.8810
H -2.4195 1.7794 1.0412

Vibrational wavenumbers, cm⁻¹: 75, 82, 90, 138, 159, 175, 211, 233, 250, 283, 286, 298, 326, 338, 374, 386, 410, 448, 459, 514, 543, 580, 658, 683, 721, 776, 806, 866, 896, 947, 952, 956, 963, 975, 990, 1000, 1005, 1030, 1054, 1058, 1081, 1088, 1126, 1173, 1201, 1221, 1252, 1264, 1274, 1290, 1310, 1336, 1342, 1372, 1379, 1390, 1400, 1402, 1407, 1425, 1434, 1476, 1483, 1486, 1490, 1493, 1500, 1509, 1517, 1521, 1532, 1700, 1748, 2981, 3016, 3023, 3028, 3034, 3051, 3056, 3070, 3070, 3094, 3098, 3102, 3106, 3116, 3123, 3126, 3130, 3148, 3160, 3170
Zero-point energy: 186.3 kcal/mol
Entropy at 298.15 K (vibrations below 60 cm^-1 counted as 60): 477.7 J/(mol K)
Rotational constants (GHz): 0.959, 0.775, 0.558